## Bond lengths and angles (computed, isolated molecules, atoms numbered as in the SMILES, hydrogens last)

### CC(=O)OC=C=C[C@H]1CO1

bond: length (Å)
C1-C2: 1.496
C2=O3: 1.200
C2-O4: 1.362
O4-C5: 1.387
C5=C6: 1.306
C6=C7: 1.309
C7-C8: 1.478
C8-C9: 1.465
C9-O10: 1.426
O10-C8: 1.432
C1-H11: 1.084
C1-H12: 1.087
C1-H13: 1.088
C5-H14: 1.079
C7-H15: 1.085
C8-H16: 1.083
C9-H17: 1.083
C9-H18: 1.082

angle: value (degrees)
C1-C2-O3: 126.3
C1-C2-O4: 110.0
O3-C2-O4: 123.7
C2-O4-C5: 116.1
O4-C5-C6: 119.9
C5-C6-C7: 177.5
C6-C7-C8: 123.1
C7-C8-C9: 120.4
C7-C8-O10: 115.4
C9-C8-O10: 59.0
C8-C9-O10: 59.4
C9-O10-C8: 61.6

### OCC[C@H]1N[C@H]1S

bond: length (Å)
O1-C2: 1.425
C2-C3: 1.512
C3-C4: 1.500
C4-N5: 1.472
N5-C6: 1.463
C6-S7: 1.787
C6-C4: 1.483
O1-H8: 0.958
C2-H9: 1.093
C2-H10: 1.093
C3-H11: 1.092
C3-H12: 1.089
C4-H13: 1.083
N5-H14: 1.012
C6-H15: 1.081
S7-H16: 1.339

angle: value (degrees)
O1-C2-C3: 107.8
C2-C3-C4: 111.3
C3-C4-N5: 115.7
C3-C4-C6: 123.3
N5-C4-C6: 59.3
C4-N5-C6: 60.7
N5-C6-S7: 113.2
N5-C6-C4: 60.0
S7-C6-C4: 123.5